**Computed effects of one substituent (isolated molecules, 298.15 K, ±2 kJ/mol)**

Bond dissociation enthalpy:

substituent	molecule	product	bond dissociation enthalpy (kJ/mol)
vinyl	C=CCC(=O)C(O)Oc1ccccc1	C=CCC(=O)C([O])Oc1ccccc1 + [H]	441
cyanomethyl	N#CCCC(=O)C(O)Oc1ccccc1	N#CCCC(=O)C([O])Oc1ccccc1 + [H]	446
fluoro	O=C(CF)C(O)Oc1ccccc1	[O]C(Oc1ccccc1)C(=O)CF + [H]	448
2-furyl	O=C(Cc1ccco1)C(O)Oc1ccccc1	[O]C(Oc1ccccc1)C(=O)Cc1ccco1 + [H]	449
hydroxy	O=C(CO)C(O)Oc1ccccc1	[O]C(Oc1ccccc1)C(=O)CO + [H]	449

substituent	molecule	product	bond dissociation enthalpy (kJ/mol)
2-furyl	O=C(Cc1ccco1)C(=O)CC(F)(F)F	O=C([CH]c1ccco1)C(=O)CC(F)(F)F + [H]	318
2-thienyl	O=C(Cc1cccs1)C(=O)CC(F)(F)F	O=C([CH]c1cccs1)C(=O)CC(F)(F)F + [H]	320
cyano	N#CCC(=O)C(=O)CC(F)(F)F	N#C[CH]C(=O)C(=O)CC(F)(F)F + [H]	373
2-oxopropyl	CC(=O)CCC(=O)C(=O)CC(F)(F)F	CC(=O)C[CH]C(=O)C(=O)CC(F)(F)F + [H]	390
H	CC(=O)C(=O)CC(F)(F)F	[CH2]C(=O)C(=O)CC(F)(F)F + [H]	398

Deprotonation enthalpy:

substituent	molecule	product	deprotonation enthalpy (kJ/mol)
nitro	CCCOC[N+](=O)[O-]	CCCO[CH-][N+](=O)[O-]	1493
formyl	CCCOCC=O	CCCO[CH-]C=O	1514
acetyl	CCCOCC(C)=O	CCCO[CH-]C(C)=O	1527
carboxy	CCCOCC(=O)O	CCCO[CH-]C(=O)O	1540
carbamoyl	CCCOCC(N)=O	CCCO[CH-]C(N)=O	1578